# Isomers (calculated, isolated molecules, 298.15 K)

## C14H19FN6O (±4 kJ/mol)

| isomer | enthalpy above the lowest of these (kJ/mol) |
| --- | --- |
| Fc1[nH]nc2ncnc(NC[C@@]34CCOCCC[C@@H]3NC4)c12 | 108.6 |
| CC(=O)NCc1cccc([C@@H](CN)[C@H](CF)n2cnnn2)c1 | 0.0 |

## C5H7ClO3 (±0.8 kJ/mol)

| isomer | enthalpy above the lowest of these (kJ/mol) |
| --- | --- |
| O=C(C/C=C\CCl)OO | 5.6 |
| O=C(C/C=C/CCl)OO | 0.0 |

## C14H13N (±1 kJ/mol)

| isomer | enthalpy above the lowest of these (kJ/mol) |
| --- | --- |
| C#CC/C=C/C=C\C=C/c1ccncc1 | 16.4 |
| C#CC/C=C/C=C/C=C\c1ccncc1 | 10.2 |
| C#CC/C=C/C=C\C=C\c1ccncc1 | 5.1 |
| C#CC/C=C/C=C/C=C/c1ccncc1 | 0.0 |

## C7H8F3NO (±0.9 kJ/mol)

| isomer | enthalpy above the lowest of these (kJ/mol) |
| --- | --- |
| C=C[C@@H](N/C=C/C=O)C(F)(F)F | 19.7 |
| C=C[C@@H](N/C=C\C=O)C(F)(F)F | 0.0 |

## C17H22N2O2S2 (±1.4 kJ/mol)

| isomer | enthalpy above the lowest of these (kJ/mol) |
| --- | --- |
| CC(C)(C)[C@@H]1C[C@]1(CSc1cccc2cncnc12)S(C)(=O)=O | 10.4 |
| CC(C)(C)[C@@H]1C[C@@]1(CSc1cccc2cncnc12)S(C)(=O)=O | 0.0 |

## C11H15NO (±1 kJ/mol)

| isomer | enthalpy above the lowest of these (kJ/mol) |
| --- | --- |
| CC[C@@H](O)/C=C\c1ccc(N)cc1 | 11.2 |
| CC[C@@H](O)/C=C/c1ccc(N)cc1 | 0.0 |

## C10H14O3 (±1 kJ/mol)

| isomer | enthalpy above the lowest of these (kJ/mol) |
| --- | --- |
| CC(=O)C[C@@H](O)/C=C\C(=O)C1CC1 | 2.3 |
| CC(=O)C[C@@H](O)/C=C/C(=O)C1CC1 | 0.0 |

## C10H14O (±0.9 kJ/mol)

| isomer | enthalpy above the lowest of these (kJ/mol) |
| --- | --- |
| CC(=O)[C@@H]1C[C@@H]1/C=C\C1CC1 | 6.3 |
| CC(=O)[C@@H]1C[C@H]1/C=C\C1CC1 | 5.4 |
| CC(=O)[C@@H]1C[C@@H]1/C=C/C1CC1 | 1.3 |
| CC(=O)[C@@H]1C[C@H]1/C=C/C1CC1 | 0.0 |